Reaction thermochemistry, calculated (gas phase, 298.15 K, from a machine-learned potential, ±2 kJ/mol)

reaction	type	ΔH (kJ/mol)
CC(CO)C1CO1 + chlorine, ClCl → CC(Cl)(CO)C1CO1 + hydrogen chloride, Cl	chlorination of a saturated carbon	-134.0
CC(CO)C1CO1 + water, O → CC(CO)C(O)CO	opening of the epoxide with water	-91.1
CC(CO)C1CO1 + methane, C → ethane, CC + (2-hydroxyethyl)oxirane, OCCC1CO1	exchange of groups with methane	18.4
CC(CO)C1CO1 → isopropenyloxirane, C=C(C)C1CO1 + water, O	loss of water	33.7
CC(CO)CC(=O)O → C=C(C)CC(=O)O + water, O	loss of water	35.8
CC(CO)CC(=O)O + chlorine, ClCl → CC(CO)C(Cl)C(=O)O + hydrogen chloride, Cl	chlorination of a saturated carbon	-104.5
CC(CO)CC(=O)O → CC(C)CO + carbon dioxide, O=C=O	loss of carbon dioxide	-22.9
CC(CO)CC(=O)O + methane, C → acetic acid, CC(=O)O + CC(C)CO	exchange of groups with methane	15.1
CC(CO)CC=O + hydrogen cyanide, C#N → CC(CO)CC(O)C#N	addition of hydrogen cyanide to the carbonyl group	-53.6
CC(CO)CC=O + hydrogen peroxide, OO → CC(CO)CC(=O)O + water, O	oxidation of the C(=O)-H group with hydrogen peroxide	-371.9
CC(CO)CC=O → CC(C=O)CC=O + hydrogen, [H][H]	loss of hydrogen from the alcohol	72.8
CC(CO)CC=O + chlorine, ClCl → O=CCC(CO)CCl + hydrogen chloride, Cl	chlorination of a saturated carbon	-118.4
CC(CO)CCC(=O)O → CC(C=O)CCC(=O)O + hydrogen, [H][H]	loss of hydrogen from the alcohol	77.3
CC(CO)CCC(=O)O + chlorine, ClCl → CC(CCC(=O)O)C(O)Cl + hydrogen chloride, Cl	chlorination of a saturated carbon	-136.3
CC(CO)CCC(=O)O → C=C(C)CCC(=O)O + water, O	loss of water	33.5
CC(CO)CCC(=O)O + chlorine, ClCl → CC(Cl)(CO)CCC(=O)O + hydrogen chloride, Cl	chlorination of a saturated carbon	-147.5
CC(CO)CCc1ccccc1 + chlorine, ClCl → CC(CO)CCc1ccc(Cl)cc1 + hydrogen chloride, Cl	chlorination of the aromatic ring	-122.5
CC(CO)CCc1ccccc1 + chlorine, ClCl → CC(CO)C(Cl)Cc1ccccc1 + hydrogen chloride, Cl	chlorination of a saturated carbon	-134.5
CC(CO)CCc1ccccc1 + chlorine, ClCl → CC(CCc1ccccc1)C(O)Cl + hydrogen chloride, Cl	chlorination of a saturated carbon	-146.1
CC(CO)CCc1ccccc1 → CC(C=O)CCc1ccccc1 + hydrogen, [H][H]	loss of hydrogen from the alcohol	68.2
CC(CO)N(C)C + chlorine, ClCl → CN(C)C(CO)CCl + hydrogen chloride, Cl	chlorination of a saturated carbon	-113.2
CC(CO)N(C)C → CC(C=O)N(C)C + hydrogen, [H][H]	loss of hydrogen from the alcohol	81.8
CC(CO)N(C)C + chlorine, ClCl → CN(C)C(C)(Cl)CO + hydrogen chloride, Cl	chlorination of a saturated carbon	-148.5
CC(CO)N(C)C + methane, C → CC(C)N(C)C + methanol, CO	exchange of groups with methane	35.7
CC(CO)OC(F)(F)F + methane, C → ethanol, CCO + CCOC(F)(F)F	exchange of groups with methane	23.8
CC(CO)OC(F)(F)F → CC(C=O)OC(F)(F)F + hydrogen, [H][H]	loss of hydrogen from the alcohol	86.6
CC(CO)OC(F)(F)F → C=C(C)OC(F)(F)F + water, O	loss of water	36.1
CC(CO)OC(F)(F)F + chlorine, ClCl → CC(Cl)(CO)OC(F)(F)F + hydrogen chloride, Cl	chlorination of a saturated carbon	-120.9
CC(CO)Oc1ccccc1 + methane, C → ethane, CC + OCCOc1ccccc1	exchange of groups with methane	26.0
CC(CO)Oc1ccccc1 + nitric acid, O[N+](=O)[O-] → CC(CO)Oc1ccccc1[N+](=O)[O-] + water, O	nitration of the aromatic ring with nitric acid	-113.6
CC(CO)Oc1ccccc1 + chlorine, ClCl → CC(Oc1ccccc1)C(O)Cl + hydrogen chloride, Cl	chlorination of a saturated carbon	-135.1
CC(CO)Oc1ccccc1 → C=C(C)Oc1ccccc1 + water, O	loss of water	28.2
CC(CO)P(C)C + chlorine, ClCl → CC(CO)P(C)CCl + hydrogen chloride, Cl	chlorination of a saturated carbon	-114.6
CC(CO)P(C)C → CC(C=O)P(C)C + hydrogen, [H][H]	loss of hydrogen from the alcohol	66.9
CC(CO)P(C)C → C=C(C)P(C)C + water, O	loss of water	30.4
CC(CO)P(C)C + methane, C → ethane, CC + CP(C)CCO	exchange of groups with methane	12.2
CC(CO)S(C)(=O)=O → CC(C=O)S(C)(=O)=O + hydrogen, [H][H]	loss of hydrogen from the alcohol	87.1
CC(CO)S(C)(=O)=O + methane, C → ethane, CC + CS(=O)(=O)CCO	exchange of groups with methane	20.3
CC(CO)S(C)(=O)=O + chlorine, ClCl → CC(CO)S(=O)(=O)CCl + hydrogen chloride, Cl	chlorination of a saturated carbon	-94.2
CC(CO)S(C)(=O)=O + methane, C → ethanol, CCO + CCS(C)(=O)=O	exchange of groups with methane	24.2
CC(CO)[N+](=O)[O-] + chlorine, ClCl → CC(Cl)(CO)[N+](=O)[O-] + hydrogen chloride, Cl	chlorination of a saturated carbon	-111.1
CC(CO)[N+](=O)[O-] → C=C(C)[N+](=O)[O-] + water, O	loss of water	42.4
CC(CO)[N+](=O)[O-] → CC(C=O)[N+](=O)[O-] + hydrogen, [H][H]	loss of hydrogen from the alcohol	95.3
CC(CO)[N+](=O)[O-] + 3 hydrogen, [H][H] → CC(N)CO + 2 water, O	reduction of the nitro group with hydrogen	-434.6
CC(CO)[Si](C)(C)C + methane, C → ethanol, CCO + CC[Si](C)(C)C	exchange of groups with methane	10.8
CC(CO)[Si](C)(C)C → C=C(C)[Si](C)(C)C + water, O	loss of water	30.6
CC(CO)[Si](C)(C)C + chlorine, ClCl → CC(Cl)(CO)[Si](C)(C)C + hydrogen chloride, Cl	chlorination of a saturated carbon	-144.8
CC(CO)[Si](C)(C)C + methane, C → ethane, CC + C[Si](C)(C)CCO	exchange of groups with methane	8.4